Tautomers (calculated, isolated molecules, 298.15 K, ±2 kJ/mol)

tautomer A	tautomer B	ΔH (A to B) (kJ/mol)	ΔG (A to B) (kJ/mol)	B at equilibrium (%)
C=CC1CC1OC(C)=O	C=CC1CC1OC(=C)O	105.5	107.4	<1
C=CC1CC1[N+](=O)[O-]	C=CC1CC1=[N+]([O-])O	121.8	119.6	<1
C=CCC1CC1C=C[N+](=O)[O-]	C=CCC1CC1C=C=[N+]([O-])O	170.0	165.7	<1
CC(=O)C1CC1C=CC(=O)O	CC(O)=C1CC1C=CC(=O)O	94.0	93.9	<1
CC(=O)C1CC1C=CC(=O)O	C=C(O)C1CC1C=CC(=O)O	60.8	66.6	<1
CC(=O)C1CC1C=CC1CCC1	C=C(O)C1CC1C=CC1CCC1	67.6	68.8	<1
CC(=O)C1CC1C=CC1CCC1	CC(O)=C1CC1C=CC1CCC1	97.8	97.6	<1
CC(=O)C1CC1C=CCCO	C=C(O)C1CC1C=CCCO	64.7	64.9	<1
CC(=O)C1CC1C=CCCO	CC(O)=C1CC1C=CCCO	96.9	92.7	<1